Calculated enthalpies of isomers (gas phase, 298.15 K)

**C17H21NO3 (±1.3 kJ/mol)**

isomer: enthalpy above the lowest of these (kJ/mol)
- O=C(O)[C@H]1C[C@H]2CC[C@@H](C(=O)Nc3ccccc3)C[C@H]2C1: 15
- O=C(O)[C@H]1C[C@H]2CC[C@H](C(=O)Nc3ccccc3)C[C@H]2C1: 5
- O=C(O)[C@H]1C[C@@H]2CC[C@H](C(=O)Nc3ccccc3)C[C@@H]2C1: 2
- O=C(O)[C@H]1C[C@H]2C[C@@H](C(=O)Nc3ccccc3)CC[C@@H]2C1: 0

**C15H22N4OS2 (±1.3 kJ/mol)**

- N#CN1CCCCCC[C@H]1[C@H](O)[C@@H]1CCCSc2snnc21: 8
- N#CN1CCCCCC[C@H]1[C@@H](O)[C@@H]1CCCSc2snnc21: 1
- N#CN1CCCCCC[C@H]1[C@@H](O)[C@H]1CCCSc2snnc21: 0
- N#CN1CCCCCC[C@H]1[C@H](O)[C@H]1CCCSc2snnc21: 0

**C7H7F (±0.8 kJ/mol)**

- C#C/C=C/C=C\CF: 8
- C#C/C=C\C=C/CF: 8
- C#C/C=C/C=C/CF: 0
- C#C/C=C\C=C\CF: 0

**C8H8O4 (±2 kJ/mol)**

- CC#C/C(O)=C/C(=O)CC(=O)O: 112
- CC(=O)Cc1ccc(C(=O)O)o1: 0

**C8H4F6 (±3 kJ/mol)**

- FC(F)(F)c1ccccc1C(F)(F)F: 20
- FC(F)(F)c1cccc(C(F)(F)F)c1: 0
- FC(F)(F)c1ccc(C(F)(F)F)cc1: 0

**C11H14N2OS (±1 kJ/mol)**

- O=C(N[C@H]1CCC[C@H]2C[C@@H]21)c1nccs1: 123
- O=C(N[C@H]1CCC[C@@H]2C[C@@H]21)c1nccs1: 4
- O=C(N[C@H]1CCC[C@H]2C[C@H]21)c1nccs1: 0